Reaction thermochemistry, computed (isolated molecules, 298.15 K, from a machine-learned potential, ±0.6 kcal/mol)

reaction: type, reaction enthalpy (kcal/mol), Gibbs energy of reaction (kcal/mol)
COC(N)(Cl)C(=O)NCO + Cl → COC(N)C(=O)NCO + ClCl: reverse of the chlorination of a saturated carbon, 33.7, 32.7
COC(C)N + O=CNCO → COC(N)C(=O)NCO + C: reverse of the exchange of groups with methane, -7.9, -5.8
NC1C2C=CCC(O)C12 → NC1C2C=CC=CC12 + O: reverse of the addition of water to the C=C bond, 3.2, -7.9
NC1C2C=CCC(Cl)C12 → NC1C2C=CC=CC12 + Cl: reverse of the addition of hydrogen chloride to the C=C bond, 7.0, -3.8